Calculated conformers of CC(=O)NC1=C[C@@H]1C(=O)O (gas phase, atoms numbered as in the SMILES, hydrogens last, ±0.004 eV):

conformer,shape,energy above the lowest (eV)
1,C1-C2-N4-C5 -1°; C2-N4-C5-C6 2°; C6-C7-C8-O9 -30°; C7-C8-O10-H17 -180°,0.000
2,C1-C2-N4-C5 1°; C2-N4-C5-C6 172°; C6-C7-C8-O9 -38°; C7-C8-O10-H17 -180°,0.020
3,C1-C2-N4-C5 -179°; C2-N4-C5-C6 174°; C6-C7-C8-O9 -31°; C7-C8-O10-H17 179°,0.082
4,C1-C2-N4-C5 177°; C2-N4-C5-C6 2°; C6-C7-C8-O9 160°; C7-C8-O10-H17 4°,0.142
5,C1-C2-N4-C5 -179°; C2-N4-C5-C6 177°; C6-C7-C8-O9 44°; C7-C8-O10-H17 11°; hydrogen bond O10-H···O3 1.85 Å,0.156